Geometry, calculated (gas phase, Å, at the energy minimum)

CS[SiH2]COc1ccccc1, C8H12OSSi:

23
C8H12OSSi
C 0.76 1.36 1.37
C -0.13 3.15 -0.57
H -0.48 3.83 -1.33
H -1.41 -2.52 -2.42
C -0.32 -2.53 -2.41
H -0.39 -1.07 2.09
C 0.02 -1.34 1.11
H 1.11 0.68 2.13
Si -0.65 -3.01 0.55
H -0.35 -4.00 1.61
H 1.69 3.06 2.28
H 0.06 -1.53 -2.20
C -0.45 1.81 -0.66
H 0.04 -2.86 -3.38
H -2.10 -2.88 0.34
C -0.01 0.91 0.31
C 0.65 3.61 0.49
C 1.08 2.72 1.46
H -1.06 1.43 -1.48
S 0.30 -3.73 -1.19
O -0.38 -0.39 0.12
H 1.11 -1.38 1.20
H 0.90 4.66 0.56

Rotational constants (GHz): 2.006, 0.366, 0.329

C[SiH2]C(=O)O, C2H6O2Si:

11
C2H6O2Si
O -2.17 -1.18 0.43
H 2.39 1.13 0.10
H -2.92 -1.34 -0.17
H -0.09 0.75 1.88
Si 0.33 -0.07 0.73
C 1.48 0.83 -0.41
H 1.75 0.20 -1.26
C -1.24 -0.50 -0.27
O -1.41 -0.21 -1.43
H 0.90 -1.34 1.22
H 0.99 1.73 -0.81

Rotational constants (GHz): 7.356, 2.656, 2.021

C[SiH2]C(C)(C)C, C5H14Si:

20
C5H14Si
H 1.18 -0.36 1.91
H 2.37 1.09 -0.99
C 0.89 -0.95 1.04
H -1.74 -1.33 1.66
H 1.25 0.89 -2.34
H -1.18 1.96 -0.87
H -2.41 0.08 0.85
C 1.46 1.47 -1.44
H 0.35 2.23 0.96
C -0.34 -0.36 0.33
H -1.29 0.29 2.19
C -1.51 -0.32 1.31
H 1.65 2.50 -1.75
H 0.66 -1.96 1.38
Si 0.04 1.40 -0.23
H -1.58 -0.84 -1.39
C -0.71 -1.23 -0.87
H 0.12 -1.30 -1.58
H -0.95 -2.24 -0.53
H 1.75 -1.01 0.37

Rotational constants (GHz): 3.724, 1.916, 1.800

C[SiH2]C(C)=O, C3H8OSi:

13
C3H8OSi
H 0.46 -1.40 -1.38
H -0.58 1.09 -2.85
H 0.74 -0.62 2.93
C 0.34 -1.00 1.99
H -1.74 -0.76 -0.69
H -0.68 -1.37 2.15
O 0.73 1.20 1.19
H -0.80 2.06 -1.38
C -0.21 1.26 -1.84
C 0.32 0.08 0.94
H 0.82 1.59 -1.89
H 0.94 -1.84 1.64
Si -0.34 -0.29 -0.82

Rotational constants (GHz): 7.054, 2.551, 1.960